# Reaction enthalpies from bond strengths, computed (gas phase, 298.15 K, bond dissociation enthalpies in kJ/mol, machine-learned potential, ±1.9 kJ/mol)

COC1CCCS1 + Cl -> CCl + OC1CCCS1: ΔH -7.7 kJ/mol
  broken: C-O in COC1CCCS1 336.2, Cl-H in Cl 431.1
  formed: C-Cl in CCl 349.7, O-H in OC1CCCS1 425.3